Calculated positions (Å), a relaxed molecule. Atoms in the order of the SMILES, hydrogens last

O=Cc1ccnc(-c2ccc([N+](=O)[O-])cc2)n1:

Positions:
O1 1.288 -3.644 -3.760
C2 1.205 -3.105 -2.684
C3 0.504 -1.801 -2.484
C4 -0.097 -1.133 -3.541
C5 -0.712 0.068 -3.226
N6 -0.732 0.558 -1.987
C7 -0.124 -0.165 -1.039
C8 -0.142 0.374 0.341
C9 -0.771 1.592 0.608
C10 -0.791 2.102 1.897
C11 -0.177 1.377 2.905
N12 -0.196 1.912 4.273
O13 0.339 1.248 5.149
O14 -0.746 2.988 4.452
C15 0.456 0.166 2.671
C16 0.470 -0.333 1.378
N17 0.498 -1.332 -1.237
H18 1.640 -3.533 -1.768
H19 -0.072 -1.539 -4.541
H20 -1.207 0.662 -3.983
H21 -1.240 2.128 -0.202
H22 -1.270 3.040 2.127
H23 0.920 -0.361 3.489
H24 0.956 -1.272 1.161

Bonds of each atom but hydrogen, with their lengths:
O1: C2 1.206
C2: O1 1.206, C3 1.494, H18 1.101
C3: C2 1.494, C4 1.387, N17 1.332
C4: C3 1.387, C5 1.386, H19 1.080
C5: C4 1.386, N6 1.333, H20 1.082
N6: C5 1.333, C7 1.338
C7: N6 1.338, C8 1.482, N17 1.337
C8: C7 1.482, C9 1.397, C16 1.396
C9: C8 1.397, C10 1.386, H21 1.079
C10: C9 1.386, C11 1.385, H22 1.078
C11: C10 1.385, N12 1.469, C15 1.386
N12: C11 1.469, O13 1.222, O14 1.222
O13: N12 1.222
O14: N12 1.222
C15: C11 1.386, C16 1.386, H23 1.078
C16: C8 1.396, C15 1.386, H24 1.079
N17: C3 1.332, C7 1.337

Angles: O1–C2–C3 123°, C2–C3–C4 121°, C2–C3–N17 116°, C4–C3–N17 123°, C3–C4–C5 116°, C4–C5–N6 122°, C5–N6–C7 117°, N6–C7–C8 117°, N6–C7–N17 125°, C8–C7–N17 117°, C7–C8–C9 120°, C7–C8–C16 120°, C9–C8–C16 120°, C8–C9–C10 120°, C9–C10–C11 119°, C10–C11–N12 119°, C10–C11–C15 122°, N12–C11–C15 119°, C11–N12–O13 118°, C11–N12–O14 118°, O13–N12–O14 125°, C11–C15–C16 118°, C8–C16–C15 120°, C3–N17–C7 117°